Proton affinities, computed (gas phase, 298.15 K, machine-learned potential, ±0.6 kcal/mol)

**CC(C)c1ccc2nc(F)[nH]c2c1**

ion formed,atom,proton affinity (kcal/mol)
CC(C)c1ccc2[nH+]c(F)[nH]c2c1,N,220.7

**CP(C)C=CC(=O)OCF**

ion formed,atom,proton affinity (kcal/mol)
C[PH+](C)C=CC(=O)OCF,P,226.8
CP(C)C=CC(=[OH+])OCF,O,201.6

**CC(Cc1ccc(F)cc1)OC(=O)C[SiH3]**

ion formed,atom,proton affinity (kcal/mol)
CC(Cc1ccc(F)cc1)OC(=[OH+])C[SiH3],O,208.1
CC(Cc1ccc(F)cc1)[OH+]C(=O)C[SiH3],O,191.3